## Deprotonation enthalpies, calculated (gas phase, 298.15 K, machine-learned potential, ±0.5 kcal/mol)

### C=Cc1ccc(S)s1

| ion formed | atom | deprotonation enthalpy (kcal/mol) |
| --- | --- | --- |
| C=Cc1ccc([S-])s1 | S | 331.1 |

### CC(=O)c1ccc(F)s1

| ion formed | atom | deprotonation enthalpy (kcal/mol) |
| --- | --- | --- |
| [CH2-]C(=O)c1ccc(F)s1 | C | 358.1 |

### CC(=O)c1ccc(N)s1

| ion formed | atom | deprotonation enthalpy (kcal/mol) |
| --- | --- | --- |
| [CH2-]C(=O)c1ccc(N)s1 | C | 364.8 |